## Geometry and vibrations (calculated, gas phase, Å, at the energy minimum)

### NC(=O)[C@H]1[C@H](C[C@@H]2CCCSC2)[C@H]1S(N)(=O)=O, C10H18N2O3S2

Harmonic vibrations (cm^-1): 25, 37, 43, 69, 100, 115, 147, 163, 168, 192, 219, 237, 282, 303, 332, 333, 340, 356, 385, 403, 435, 451, 478, 513, 521, 532, 551, 578, 625, 688, 688, 737, 763, 771, 808, 839, 845, 866, 889, 909, 940, 952, 959, 983, 1024, 1058, 1072, 1088, 1093, 1109, 1111, 1116, 1126, 1135, 1155, 1183, 1198, 1210, 1232, 1264, 1269, 1288, 1305, 1312, 1319, 1331, 1368, 1382, 1388, 1396, 1403, 1419, 1468, 1471, 1484, 1487, 1489, 1498, 1599, 1628, 1745, 3002, 3010, 3019, 3026, 3031, 3038, 3062, 3068, 3080, 3091, 3109, 3146, 3165, 3184, 3440, 3602, 3624, 3740
Zero-point energy: 761 kJ/mol
Entropy at 298.15 K (vibrations below 60 cm^-1 counted as 60): 560.3 J/(mol K)
Rotational constants (GHz): 0.796, 0.180, 0.168

35
NC(=O)[C@H]1[C@H](C[C@@H]2CCCSC2)[C@H]1S(N)(=O)=O C10H18N2O3S2
N 2.4822 0.9019 -1.5475
C 2.3048 1.7955 -0.5539
O 3.0466 2.7503 -0.3818
C 1.0623 1.6036 0.2744
C 0.6373 0.2952 0.8702
C -0.8209 -0.0808 0.8757
C -1.2839 -0.6660 -0.4594
C -2.8045 -0.8071 -0.4862
C -3.3468 -1.3110 -1.8199
C -2.8016 -2.6822 -2.1875
S -1.0033 -2.6850 -2.3543
C -0.6145 -2.0115 -0.7260
C 1.1416 1.3984 1.7630
S 2.7121 1.1695 2.5281
N 3.4595 2.6093 2.5037
O 3.4466 0.3008 1.6645
O 2.4734 0.8436 3.8952
H 1.9276 0.0686 -1.5921
H 3.3294 0.9543 -2.0841
H 0.2667 2.2711 -0.0365
H 1.3539 -0.5093 0.7599
H -1.4153 0.8107 1.0960
H -1.0162 -0.7955 1.6800
H -0.9887 0.0230 -1.2591
H -3.1064 -1.4950 0.3115
H -3.2562 0.1594 -0.2526
H -4.4366 -1.3655 -1.7698
H -3.0916 -0.6024 -2.6105
H -3.0850 -3.4224 -1.4364
H -3.1885 -3.0168 -3.1488
H -0.9102 -2.7310 0.0428
H 0.4728 -1.9363 -0.6957
H 0.4398 1.9269 2.3933
H 3.0859 3.2530 3.1850
H 3.5274 2.9825 1.5588

### NC(=O)[C@H]1[C@@H](C[C@H]2CCCSC2)[C@H]1S(N)(=O)=O, C10H18N2O3S2

Harmonic vibrations (cm^-1): 33, 50, 74, 80, 94, 119, 136, 144, 183, 219, 223, 235, 273, 292, 320, 332, 370, 400, 414, 432, 440, 470, 490, 527, 536, 561, 594, 607, 645, 664, 679, 712, 731, 739, 804, 823, 833, 837, 861, 896, 919, 946, 977, 997, 1012, 1036, 1053, 1069, 1092, 1105, 1111, 1112, 1134, 1143, 1153, 1184, 1196, 1213, 1250, 1264, 1293, 1299, 1309, 1311, 1332, 1348, 1373, 1379, 1388, 1396, 1404, 1422, 1455, 1466, 1471, 1490, 1497, 1505, 1581, 1646, 1766, 2993, 3018, 3035, 3038, 3040, 3070, 3075, 3089, 3094, 3110, 3125, 3143, 3159, 3183, 3465, 3561, 3624, 3690
Zero-point energy: 763 kJ/mol
Entropy at 298.15 K (vibrations below 60 cm^-1 counted as 60): 553.0 J/(mol K)
Rotational constants (GHz): 0.617, 0.295, 0.238

35
NC(=O)[C@H]1[C@@H](C[C@H]2CCCSC2)[C@H]1S(N)(=O)=O C10H18N2O3S2
N -2.3021 1.6735 -3.1468
C -1.2193 1.9211 -2.3623
O -1.1152 2.9040 -1.6566
C -0.0710 0.9575 -2.5534
C 0.7308 0.4442 -1.3984
C 0.4897 0.8701 0.0361
C 1.6082 0.3959 0.9637
C 1.4684 1.0057 2.3613
C 0.2666 0.4906 3.1489
C 0.3524 -1.0061 3.4010
S 0.3853 -1.9660 1.8705
C 1.7543 -1.1240 1.0407
C -0.1320 -0.5114 -2.2054
S -1.6512 -1.1995 -1.6768
N -1.1885 -2.6111 -1.0021
O -2.2419 -0.3397 -0.7016
O -2.3801 -1.5383 -2.8645
H -3.1123 2.2389 -2.9597
H -2.4676 0.7364 -3.4758
H 0.4707 1.1721 -3.4659
H 1.7823 0.3162 -1.6323
H -0.4802 0.5244 0.3832
H 0.4570 1.9599 0.0612
H 2.5529 0.7647 0.5460
H 2.3773 0.7907 2.9322
H 1.4042 2.0908 2.2664
H 0.2252 1.0033 4.1124
H -0.6620 0.7180 2.6236
H -0.5116 -1.3690 3.9553
H 1.2482 -1.2476 3.9771
H 2.6772 -1.3808 1.5642
H 1.8034 -1.5690 0.0460
H 0.3606 -1.2031 -2.8743
H -1.7718 -3.3708 -1.3216
H -1.1076 -2.5415 0.0076